Bond strengths, calculated (gas phase, 298.15 K, ±0.5 kcal/mol)

**C1CCC2COC2CC1**

bond: radicals formed, bond dissociation enthalpy (kcal/mol)
C-H: [CH]1CCC2COC2CC1 + hydrogen atom ([H]), 98.7
C-H: C1CC[C]2COC2CC1 + hydrogen atom ([H]), 98.4
C-H: [CH]1CCCC2OCC2C1 + hydrogen atom ([H]), 98.0
C-H: [CH]1CCCCC2COC12 + hydrogen atom ([H]), 97.9
C-H: [CH]1CCCC2COC2C1 + hydrogen atom ([H]), 97.8
C-H: [CH]1CCCCC2OCC12 + hydrogen atom ([H]), 97.4
C-H: [CH]1OC2CCCCCC12 + hydrogen atom ([H]), 95.0
C-H: C1CC[C]2OCC2CC1 + hydrogen atom ([H]), 93.5

**C1CCC2COCC2C1**

C-H: [CH]1CCC2COCC2C1 + hydrogen atom ([H]), 99.2
C-H: [CH]1CCCC2COCC12 + hydrogen atom ([H]), 99.1
C-H: C1CCC2COC[C]2C1 + hydrogen atom ([H]), 96.1
C-H: [CH]1OCC2CCCCC12 + hydrogen atom ([H]), 94.0

**C1CCC2CSC2CC1**

C-H: [CH]1CCC2CSC2CC1 + hydrogen atom ([H]), 98.6
C-H: [CH]1CCCCC2CSC12 + hydrogen atom ([H]), 98.0
C-H: [CH]1CCCC2CSC2C1 + hydrogen atom ([H]), 97.8
C-H: [CH]1CCCC2SCC2C1 + hydrogen atom ([H]), 97.2
C-H: [CH]1CCCCC2SCC12 + hydrogen atom ([H]), 97.1
C-H: C1CC[C]2CSC2CC1 + hydrogen atom ([H]), 95.8
C-H: [CH]1SC2CCCCCC12 + hydrogen atom ([H]), 93.0
C-H: C1CC[C]2SCC2CC1 + hydrogen atom ([H]), 91.3